Computed geometry (gas phase, Å, at the energy minimum)

11
C4H2FNO2S
S -1.1445 0.9489 -0.9333
O 1.7136 0.9926 1.8064
C 0.7847 1.5126 1.0005
F -0.3008 -2.7432 -0.7465
C 0.0849 0.5041 0.1627
H -2.0249 -1.0333 -2.1031
C -0.4273 -1.4328 -0.6482
O 0.5307 2.6830 0.9505
N 0.3671 -0.7749 0.2182
H 1.7324 0.0342 1.6641
C -1.3160 -0.6915 -1.3712
SMILES: O=C(O)c1nc(F)cs1